Reaction energies (calculated, isolated molecules, 298.15 K, from a machine-learned potential, ±3 kJ/mol)

reaction: ΔH (kJ/mol)
C=Cc1ccc(F)[nH]1 + O (water) → CC(O)c1ccc(F)[nH]1: -37
C=Cc1ccc(F)[nH]1 + O[N+](=O)[O-] (nitric acid) → C=Cc1[nH]c(F)cc1[N+](=O)[O-] + O (water): -122
NCCO[N+](=O)[O-] + ClCl (chlorine) → NC(Cl)CO[N+](=O)[O-] + Cl (hydrogen chloride): -138
NCCO[N+](=O)[O-] + ClCl (chlorine) → NCC(Cl)O[N+](=O)[O-] + Cl (hydrogen chloride): -125
COC(=O)C(N)S(C)(=O)=O + O (water) → CO (methanol) + CS(=O)(=O)C(N)C(=O)O: 24
COC(=O)C(N)S(C)(=O)=O + C (methane) → COC(C)=O (methyl acetate) + CS(=O)(=O)CN: 6